**Vibrations (calculated, isolated molecules, harmonic)**

**CC(=O)NCC(=O)OC(=O)Cc1ccncc1, C11H12N2O4**

Frequencies (harmonic, cm-1): 18, 48, 55, 57, 65, 92, 104, 112, 124, 179, 216, 268, 286, 308, 354, 383, 394, 409, 480, 494, 519, 530, 612, 632, 647, 677, 708, 734, 772, 783, 818, 875, 883, 891, 957, 966, 985, 998, 1007, 1008, 1054, 1063, 1093, 1106, 1125, 1150, 1171, 1230, 1244, 1264, 1273, 1286, 1325, 1340, 1377, 1383, 1406, 1446, 1449, 1475, 1484, 1491, 1530, 1544, 1611, 1644, 1751, 1794, 1873, 3056, 3082, 3090, 3131, 3150, 3151, 3168, 3173, 3174, 3196, 3197, 3663
Zero-point energy: 590.2 kJ/mol
Entropy at 298.15 K (vibrations below 60 cm^-1 counted as 60): 545.3 J/(mol K)
Rotational constants (GHz): 0.775, 0.376, 0.307

**C=C(OCS(N)(=O)=O)c1ncn[nH]1, C5H8N4O3S**

Frequencies (harmonic, cm-1): 33, 41, 66, 80, 135, 174, 222, 237, 248, 313, 333, 401, 425, 486, 516, 538, 561, 591, 616, 695, 708, 722, 772, 804, 861, 909, 922, 967, 978, 982, 1034, 1086, 1116, 1136, 1191, 1206, 1239, 1246, 1308, 1320, 1368, 1425, 1433, 1444, 1482, 1499, 1592, 1595, 1707, 3042, 3109, 3187, 3277, 3287, 3550, 3666, 3668
Zero-point energy: 404.0 kJ/mol
Entropy at 298.15 K (vibrations below 60 cm^-1 counted as 60): 468.2 J/(mol K)
Rotational constants (GHz): 1.767, 0.350, 0.312

**O[C@@H](CCl)[C@H](O)Cc1ccc(Cl)cc1, C10H12Cl2O2**

Frequencies (harmonic, cm-1): 33, 36, 49, 73, 95, 156, 179, 206, 254, 308, 323, 332, 364, 390, 399, 419, 433, 464, 495, 541, 614, 643, 678, 717, 744, 825, 843, 847, 888, 906, 948, 968, 985, 1033, 1036, 1091, 1114, 1120, 1121, 1128, 1181, 1197, 1220, 1233, 1261, 1276, 1302, 1312, 1331, 1337, 1363, 1382, 1420, 1438, 1454, 1474, 1488, 1531, 1619, 1646, 3005, 3049, 3053, 3110, 3115, 3177, 3179, 3185, 3211, 3212, 3779, 3811
Zero-point energy: 539.2 kJ/mol
Entropy at 298.15 K (vibrations below 60 cm^-1 counted as 60): 500.6 J/(mol K)
Rotational constants (GHz): 1.350, 0.191, 0.186